# Enthalpies of isomers (computed, gas phase, 298.15 K)

## C6H5NO5 (±0.5 kcal/mol)

isomer: ΔH relative to the lowest isomer listed (kcal/mol)
C=C/C=C(/C(=O)O)C(=O)[N+](=O)[O-]: 94.7
CC(=O)Oc1ccc([N+](=O)[O-])o1: 93.9
O=C(O)Cc1ccc([N+](=O)[O-])o1: 82.4
COC(=O)c1cc(C(=O)O)on1: 38.5
COC(=O)c1cc(C(=O)O)no1: 38.4
CC(=O)Oc1cc(C(=O)O)no1: 35.2
COC(=O)c1nc(C(=O)O)co1: 14.2
COC(=O)c1coc(C(=O)O)n1: 14.1
CC(=O)Oc1coc(C(=O)O)n1: 12.3
CC(=O)Oc1nc(C(=O)O)co1: 9.5
N#CCC(=O)OC(=O)CC(=O)O: 2.8
O=C(O)N(C(=O)O)c1ccco1: 0.0

## C11H20O3 (±0.6 kcal/mol)

CO[C@@H]1CCCCCC[C@H]1CC(=O)O: 14.1
CC[C@@H]1CC[C@](C)(OC)C[C@H]1C(=O)O: 0.0

## C6H6O4 (±0.5 kcal/mol)

CC(=O)Oc1cocc1O: 15.6
COc1cocc1C(=O)O: 14.7
COC(=O)c1cocc1O: 9.1
COc1ccc(C(=O)O)o1: 8.7
COC(=O)c1ccc(O)o1: 8.3
O=C(O)c1cocc1CO: 0.0

## C7H13NO3S (±0.2 kcal/mol)

C=C[C@@H](N/C=C/S(C)(=O)=O)OC: 2.0
C=C[C@@H](N/C=C\S(C)(=O)=O)OC: 0.0

## C12H15N5O4S (±0.3 kcal/mol)

CC(=O)N[C@@H]1C[C@@](O)(/N=N/c2cnoc2)[C@@]2(C=O)NCS[C@H]12: 3.6
CC(=O)N[C@@H]1C[C@](O)(/N=N/c2cnoc2)[C@]2(C=O)NCS[C@@H]12: 1.5
CC(=O)N[C@@H]1C[C@@](O)(/N=N/c2cnoc2)[C@]2(C=O)NCS[C@@H]12: 0.0

## C7H14N2O2 (±0.2 kcal/mol)

CC(C)(C)C/C(=N/O)C(N)=O: 3.6
CC(C)(C)C/C(=N\O)C(N)=O: 0.0

## C10H15N (±0.2 kcal/mol)

C#CC/C=C\N(C)CCC=C: 4.0
C#CC/C=C/N(C)CCC=C: 0.0

## C5H7N5O2 (±0.5 kcal/mol)

C=CCO/C(=N/O)n1cnnn1: 108.7
C=Cc1nnnn1COC(N)=O: 37.1
CC(=O)n1ncnc1N(N)C=O: 31.0
NC(=O)Cc1cnn(C(N)=O)n1: 0.0